Vibrations (computed, gas phase, harmonic):

**NC[C@@H]1N[C@H](B(O)O)Cc2c(Cl)cc(Cl)cc21, C10H13BCl2N2O2**

Vibrational wavenumbers, cm⁻¹: 28, 52, 69, 81, 91, 131, 149, 178, 183, 207, 228, 246, 276, 318, 335, 354, 386, 416, 447, 478, 492, 522, 546, 561, 564, 601, 657, 672, 697, 738, 761, 834, 847, 856, 875, 882, 899, 910, 915, 938, 1004, 1022, 1042, 1057, 1088, 1127, 1134, 1165, 1188, 1206, 1211, 1228, 1237, 1268, 1297, 1305, 1332, 1357, 1381, 1388, 1399, 1410, 1441, 1459, 1475, 1477, 1496, 1512, 1609, 1633, 1669, 2936, 2961, 3021, 3037, 3094, 3098, 3204, 3224, 3493, 3496, 3579, 3805, 3854
Zero-point energy: 147.0 kcal/mol
Entropy at 298.15 K (vibrations below 60 cm^-1 counted as 60): 540.3 J/(mol K)
Rotational constants (GHz): 0.536, 0.247, 0.184

**NC[C@@H]1N[C@@H](S)NC[C@@H]1C(N)=O, C6H14N4OS**

Vibrational wavenumbers, cm⁻¹: 61, 91, 110, 165, 177, 196, 207, 261, 290, 297, 322, 358, 416, 425, 474, 494, 531, 539, 646, 676, 692, 730, 761, 797, 834, 853, 881, 898, 926, 963, 1010, 1037, 1067, 1081, 1106, 1115, 1137, 1155, 1179, 1210, 1243, 1281, 1284, 1308, 1324, 1349, 1358, 1376, 1410, 1440, 1454, 1488, 1491, 1524, 1530, 1638, 1660, 1737, 2715, 3024, 3027, 3050, 3068, 3070, 3104, 3109, 3488, 3492, 3506, 3508, 3574, 3680
Zero-point energy: 139.4 kcal/mol
Entropy at 298.15 K (vibrations below 60 cm^-1 counted as 60): 452.0 J/(mol K)
Rotational constants (GHz): 1.270, 0.633, 0.494